## Reaction enthalpies from bond strengths (calculated, isolated molecules, 298.15 K, bond dissociation enthalpies in kJ/mol, machine-learned potential, ±3 kJ/mol)

CC(=O)OCNc1cccc(F)c1 + CCl (chloromethane) -> C (methane) + CC(=O)OCNc1cccc(F)c1Cl
Broken: H-C in CC(=O)OCNc1cccc(F)c1 482.4, C-Cl in CCl (chloromethane) 349.7
Formed: H-C in C (methane) 438.0, C-Cl in CC(=O)OCNc1cccc(F)c1Cl 407.1
ΔH = 832.1 - 845.1 = -13.0 kJ/mol